## Dissociation curves (calculated, isolated molecules, molecules kept rigid in the shapes that they have in contact, zero with the same shapes far apart, ±0.1 kcal/mol)

### CSSC and C=CC=O, S···H

distance (Å): interaction energy (kcal/mol)
2.47: -2.7
2.67: -4.2
2.87: -4.6
3.07: -4.4
3.27: -3.9
3.57: -3.1
3.87: -2.4
4.37: -1.6
4.87: -1.0
5.87: -0.5
6.87: -0.3
8.87: -0.1

### C=CC(=O)CN and O=c1cc[nH]c(=O)[nH]1, N···H

1.47: -5.3
1.67: -11.2
1.87: -12.5
2.07: -11.8
2.27: -10.3
2.57: -7.9
2.87: -5.9
3.37: -3.6
3.87: -2.2
4.87: -1.0
5.87: -0.5
7.87: -0.2

### C1CO1 and NN, O···N

2.72: -1.7
2.92: -3.6
3.12: -4.0
3.32: -3.8
3.52: -3.4
3.82: -2.7
4.12: -2.1
4.62: -1.4
5.12: -1.0
6.12: -0.5
7.12: -0.3
9.12: -0.1

### C[SiH2]O and CC=O, H···O

1.46: -2.1
1.66: -6.4
1.86: -7.3
2.06: -6.8
2.26: -5.9
2.56: -4.4
2.86: -3.2
3.36: -1.9
3.86: -1.2
4.86: -0.5
5.86: -0.2
7.86: -0.1

### COC=O and N#Cc1ccccc1, C···N

2.90: -3.2
3.10: -4.9
3.30: -5.3
3.50: -5.0
3.70: -4.5
4.00: -3.7
4.30: -2.9
4.80: -1.9
5.30: -1.3
6.30: -0.6
7.30: -0.4
9.30: -0.2

### COCC=C=O and c1cnc[nH]1, O···H

1.52: -1.9
1.72: -5.7
1.92: -6.5
2.12: -6.1
2.32: -5.2
2.62: -4.0
2.92: -2.9
3.42: -1.8
3.92: -1.1
4.92: -0.5
5.92: -0.3
7.92: -0.1